Geometry (computed, gas phase, Å, at the energy minimum)

28
C11H15NS
H -2.1641 -2.4705 -1.9591
S -2.5970 -1.8250 0.3254
H -0.2455 1.1645 -1.5027
H -3.7371 -3.0298 -1.3501
C 0.3378 1.2712 0.5565
C -0.2476 -0.8231 -0.6784
H -1.3107 2.3398 1.4125
H 1.4145 -1.3334 -3.4055
N 0.3460 -1.4342 -1.6269
H -0.6142 -1.1711 1.4074
H -0.3357 -2.6382 0.4400
H 3.5093 1.3289 1.7713
C 1.6999 0.9899 0.6744
C 2.4558 1.5581 1.6930
H 2.4447 2.8545 3.4061
H -2.2507 -3.8796 -0.8807
H 2.1691 0.3132 -0.0290
C -0.4786 0.6666 -0.5627
C 1.8582 2.4144 2.6125
C -0.7967 -1.6528 0.4466
C -0.2529 2.1235 1.4872
C 0.5011 2.6945 2.5080
H 0.0265 3.3536 3.2214
H 0.0669 -0.1997 -3.3234
C -2.6834 -2.9085 -1.1106
C 0.8707 -0.6622 -2.7472
H 1.5527 0.1269 -2.4236
H -1.5390 0.8286 -0.3626
SMILES: C/N=C(/CSC)Cc1ccccc1

23
C6H14NPS
H 1.8966 1.7179 0.5529
H 1.1494 -2.5915 -0.1032
P -0.0122 -0.8502 -1.5257
C -1.5809 -1.2530 -0.6490
H 1.1817 1.9048 -1.0617
H -1.2628 0.1792 -3.2844
H -2.0022 -0.3745 -0.1620
H 0.2505 1.0365 -3.0463
H -0.3936 0.5215 2.2926
H -1.4024 -2.0295 0.0927
H -2.2919 -1.6410 -1.3781
C 0.9102 -0.0350 -0.1356
H 0.5873 -2.4099 1.5704
N 1.4706 -0.6822 0.8149
C 1.3697 -2.1294 0.8635
H -1.2370 2.0009 2.8042
C -0.5882 0.5768 -2.5259
H -1.1188 1.3264 -1.9408
H 2.3073 -2.5285 1.2434
S -0.4497 2.2376 0.5983
H 0.5386 1.9527 2.7745
C -0.3678 1.6081 2.2822
C 1.0457 1.4624 -0.0768
SMILES: C/N=C(/CSC)P(C)C

26
C11H12N2S
N 1.7262 4.7848 -2.6412
N 0.4498 -1.6913 1.3222
C 0.2564 1.7471 0.8107
C 1.8515 -1.7356 0.9425
C -1.7187 -0.7070 1.4022
H 0.7343 3.8272 0.5529
S -2.7747 -1.0839 -0.0223
H 2.4279 -2.0356 1.8151
C 0.1756 0.4931 0.2057
H -1.8761 -1.4462 2.1850
H 1.9839 -2.5122 0.1889
C 0.9760 2.7170 -1.2685
C 0.8869 1.4682 -1.8863
C 1.3899 3.8618 -2.0279
H -2.8425 -3.1576 -1.1398
C -2.3391 -2.8177 -0.2382
C -0.2715 -0.6907 1.0013
C 0.4909 0.3642 -1.1469
H -1.2644 -2.9372 -0.3553
H 0.0091 1.8556 1.8582
H -2.0417 0.2737 1.7508
C 0.6620 2.8570 0.0839
H -2.6787 -3.4072 0.6104
H 1.1240 1.3727 -2.9357
H 0.4142 -0.6040 -1.6220
H 2.2488 -0.7962 0.5543
SMILES: C/N=C(/CSC)c1ccc(C#N)cc1

26
C11H12N2S
H 3.0150 -1.0598 -1.9258
C -1.2147 2.8505 1.7762
H -1.5621 -4.4682 -1.0512
N 1.4770 0.3259 -1.5799
C 2.1469 -0.6378 -2.4375
H 0.4290 -1.6807 0.8084
C 0.7647 -0.0971 -0.6093
C 0.0751 0.9148 0.2355
C -1.8783 3.8460 2.5670
H 0.2000 -4.3666 -0.8966
H -2.4721 1.2532 2.4610
N -2.4143 4.6509 3.2047
C 0.5784 -1.5562 -0.2635
C -0.7441 -3.9228 -0.5872
H 2.5016 -0.1237 -3.3256
C 0.4886 2.2500 0.1864
C -0.9912 0.5635 1.0647
H 1.4896 -1.4545 -2.7419
H 1.3100 2.5115 -0.4632
H -1.3467 -0.4567 1.0928
H -0.8458 -3.9819 0.4944
H 0.1778 4.2426 0.9173
C -1.6391 1.5242 1.8292
S -0.8602 -2.2164 -1.1493
C -0.1453 3.2124 0.9511
H 1.4603 -2.1232 -0.5576
SMILES: C/N=C(\CSC)c1ccc(C#N)cc1

28
C11H15NS
H -1.6175 -3.1194 3.3303
H -1.5887 -0.5775 -3.4870
C 0.9206 -1.4276 0.3486
H -1.6743 -0.8338 -1.7291
C -0.8974 0.1161 0.5887
C 0.5493 -2.0465 1.5357
H 0.9345 4.4425 -0.9405
N -0.1191 0.4540 -2.4646
C -0.9567 -2.2779 3.5421
H 2.7104 0.2486 -1.0035
H 1.7768 -1.7971 -0.2011
C -1.4579 -0.1075 -2.5142
C -0.5450 -1.5921 2.2705
C 0.1938 -0.3450 -0.1457
H 2.2577 1.1347 -2.4799
H 1.1214 -2.8906 1.8990
C 1.9771 0.9191 -1.4509
H -2.1011 -0.1183 2.3435
C 0.9787 3.4804 -1.4453
C -1.2573 -0.4978 1.7817
H -1.4592 0.9687 0.2304
H -1.4898 -1.5954 4.2011
S 2.0609 2.4327 -0.4596
H -2.1844 0.7037 -2.4504
H -0.0909 -2.6646 4.0767
H -0.0219 3.0593 -1.5099
H 1.3795 3.6149 -2.4475
C 0.6004 0.3163 -1.4193
SMILES: C/N=C(/CSC)c1ccc(C)cc1